Geometry and vibrations of O=C(Nc1cccnn1)c1ccccn1, C10H8N4O, computed (gas phase, Å, at the energy minimum)

23
C10H8N4O
O 0.9645 -0.5851 1.4593
C 0.2135 -0.0390 0.6698
N 0.1225 -0.3173 -0.6569
C 0.8435 -1.2533 -1.3882
C 1.8209 -2.0925 -0.8388
C 2.4294 -2.9559 -1.7188
C 2.0322 -2.9244 -3.0546
N 1.0964 -2.1016 -3.5150
N 0.5001 -1.2633 -2.6765
C -0.7297 1.0478 1.1074
C -0.7419 1.4265 2.4439
C -1.6147 2.4343 2.8291
C -2.4312 3.0146 1.8675
C -2.3444 2.5621 0.5555
N -1.5107 1.5958 0.1722
H -0.5517 0.2279 -1.1794
H 2.0604 -2.0420 0.2096
H 3.1958 -3.6418 -1.3894
H 2.4726 -3.5769 -3.7944
H -0.0789 0.9313 3.1366
H -1.6575 2.7606 3.8581
H -3.1246 3.8023 2.1218
H -2.9665 2.9900 -0.2189

Vibrational wavenumbers, cm⁻¹: 41, 47, 85, 93, 161, 222, 244, 293, 357, 386, 410, 448, 484, 542, 615, 629, 643, 703, 722, 750, 763, 766, 830, 832, 859, 914, 927, 955, 991, 1016, 1018, 1023, 1035, 1061, 1066, 1111, 1114, 1149, 1164, 1187, 1207, 1264, 1302, 1315, 1332, 1412, 1471, 1480, 1503, 1566, 1610, 1620, 1627, 1642, 1748, 3185, 3197, 3198, 3212, 3215, 3226, 3252, 3543
Zero-point energy: 108.3 kcal/mol
Entropy at 298.15 K (vibrations below 60 cm^-1 counted as 60): 449.7 J/(mol K)
Rotational constants (GHz): 2.071, 0.290, 0.254